Calculated proton affinities of CC(C)(C)c1cccc(C(=O)OCC#N)c1 (isolated molecules, 298.15 K, ±0.6 kcal/mol):

ion formed: atom; proton affinity (kcal/mol)
- CC(C)(C)c1cccc(C(=[OH+])OCC#N)c1: O; 196.4